Isomers (calculated, gas phase, 298.15 K)

C10H14N6OS (±3 kJ/mol)

isomer: relative enthalpy (kJ/mol)
- Cc1cc([C@H](N)O)c(CCNc2cnns2)nn1: 0
- CO[C@]1(CN)SC[C@H]1C#Cc1ncc(NN)nn1: 272
- CS[C@H]1CCCCN1C#C/C(=N\O)n1ncnn1: 301

C7H8O2 (±1.7 kJ/mol)

- CC(=O)c1ccc(C)o1: 0
- CC#CC/C=C/C(=O)O: 109
- CC#CCC(=O)C(C)=O: 147
- C=COC(=O)CC#CC: 164
- C#C[C@H](O)/C=C/C(C)=O: 215

C14H22N8O2 (±4 kJ/mol)

- NC(=O)[C@H]1CN[C@@H]2C[C@H](NC(=O)c3cncnn3)CC[C@]2(N)NC1: 0
- CN[C@]1(NC(=O)n2cnnn2)CC[C@@H](C#CC(C)=O)CC[C@@H]1NN: 337

C5H4N4O (±0.8 kJ/mol)

- C#CO/N=C/n1ccnn1: 0
- C#CO/N=C\n1ccnn1: 2

C13H15F3 (±1.1 kJ/mol)

- C/C(=C/C(C)C)c1ccc(C(F)(F)F)cc1: 0
- C/C(=C\C(C)C)c1ccc(C(F)(F)F)cc1: 0

C14H26N2O (±3 kJ/mol)

- C1CC[C@H]2[C@H](CC1)NC[C@@H]2OC[C@H]1CCCN1: 0
- CN([C@H]1CCCOC1)[C@H]1NC[C@H]2CCCC[C@H]21: 3

C14H21F2N3O2S2 (±1.4 kJ/mol)

- CC[C@]1(S[C@H]2[C@H](C(F)F)[C@H](C#N)NC[C@H]2[N+](=O)[O-])C[C@H](C)CS1: 0
- CC[C@]1(S[C@@H]2[C@H](C(F)F)[C@@H](C#N)NC[C@H]2[N+](=O)[O-])C[C@H](C)CS1: 4
- CC[C@]1(S[C@H]2[C@@H](C(F)F)[C@@H](C#N)NC[C@H]2[N+](=O)[O-])C[C@H](C)CS1: 19
- CC[C@]1(S[C@H]2[C@H](C(F)F)[C@H](C#N)NC[C@@H]2[N+](=O)[O-])C[C@@H](C)CS1: 20

C12H13NO3 (±1.1 kJ/mol)

- O=C(C[C@H]1CO1)O/N=C/Cc1ccccc1: 0
- O=C(C[C@H]1CO1)O/N=C\Cc1ccccc1: 4